Conformers, calculated (gas phase, atoms numbered as in the SMILES, hydrogens last, ±0.1 kcal/mol)

OCCc1cccc(-c2ccccc2)c1:

conformer: shape | ΔE (kcal/mol)
1: H16-O1-C2-C3 -59°; O1-C2-C3-C4 60°; C2-C3-C4-C5 81°; C7-C8-C9-C10 38° | 0.00
2: H16-O1-C2-C3 -60°; O1-C2-C3-C4 62°; C2-C3-C4-C5 -92°; C7-C8-C9-C10 -141° | 0.04
3: H16-O1-C2-C3 58°; O1-C2-C3-C4 -62°; C2-C3-C4-C5 -81°; C7-C8-C9-C10 -141° | 0.05
4: H16-O1-C2-C3 179°; O1-C2-C3-C4 -180°; C2-C3-C4-C5 -86°; C7-C8-C9-C10 -141° | 1.21
5: H16-O1-C2-C3 -63°; O1-C2-C3-C4 -177°; C2-C3-C4-C5 -95°; C7-C8-C9-C10 -39° | 1.36

OCCc1cccc(CCc2ccccc2)c1:

1: H18-O1-C2-C3 70°; O1-C2-C3-C4 -67°; C2-C3-C4-C5 -90°; C7-C8-C9-C10 75°; C8-C9-C10-C11 59° | 0.00
2: H18-O1-C2-C3 57°; O1-C2-C3-C4 -62°; C2-C3-C4-C5 -84°; C7-C8-C9-C10 -85°; C8-C9-C10-C11 -62° | 1.62
3: H18-O1-C2-C3 -55°; O1-C2-C3-C4 61°; C2-C3-C4-C5 80°; C7-C8-C9-C10 -97°; C8-C9-C10-C11 60° | 1.85
4: H18-O1-C2-C3 -58°; O1-C2-C3-C4 62°; C2-C3-C4-C5 -94°; C7-C8-C9-C10 -96°; C8-C9-C10-C11 61° | 1.89
5: H18-O1-C2-C3 58°; O1-C2-C3-C4 -62°; C2-C3-C4-C5 -82°; C7-C8-C9-C10 88°; C8-C9-C10-C11 -179° | 2.49